**Bond lengths and angles, computed (isolated molecules, atoms numbered as in the SMILES, hydrogens last)**

**c1cc2c([nH]1)C[C@@H]1CCC[C@@H]21**

bond,length (Å)
C1:C2,1.378
C2:C3,1.421
C3:C4,1.374
C4:N5,1.365
C4-C6,1.506
C6-C7,1.538
C7-C8,1.517
C8-C9,1.562
C9-C10,1.562
C10-C11,1.519
N5:C1,1.379
C11-C7,1.536
C11-C3,1.499

angle,value (degrees)
C2-C1-N5,108.8
C1-C2-C3,106.4
C2-C3-C4,107.6
C2-C3-C11,144.2
C4-C3-C11,107.4
C3-C4-N5,108.7
C3-C4-C6,114.5
N5-C4-C6,136.6
C4-N5-C1,108.5
C4-C6-C7,97.2
C6-C7-C8,128.2
C6-C7-C11,105.6
C8-C7-C11,102.3
C7-C8-C9,101.7

**c1cc2c([nH]1)CC[C@@H](C[C@@H]1CCC[C@@H]3CNCC[C@@H]31)C2**

bond,length (Å)
C1:C2,1.372
C2:C3,1.426
C3:C4,1.372
C4:N5,1.371
C4-C6,1.489
C6-C7,1.530
C7-C8,1.531
C8-C9,1.526
C9-C10,1.528
C10-C11,1.526
C11-C12,1.523
C12-C13,1.522
C13-C14,1.528
C14-C15,1.548
C15-N16,1.455
N16-C17,1.465
C17-C18,1.545
C18-C19,1.526
C8-C20,1.533
N5:C1,1.373
C19-C10,1.535
C20-C3,1.497
C19-C14,1.540

angle,value (degrees)
C2-C1-N5,107.9
C1-C2-C3,107.3
C2-C3-C4,107.3
C2-C3-C20,130.4
C4-C3-C20,122.3
C3-C4-N5,108.0
C3-C4-C6,126.1
N5-C4-C6,125.9
C4-N5-C1,109.6
C4-C6-C7,108.3
C6-C7-C8,112.2
C7-C8-C9,110.4
C7-C8-C20,110.3
C9-C8-C20,111.8

**c1cc2c([nH]1)CC[C@@H](C[C@@H]1CCC[C@H]3CNCC[C@@H]31)C2**

bond,length (Å)
C1:C2,1.372
C2:C3,1.426
C3:C4,1.372
C4:N5,1.371
C4-C6,1.489
C6-C7,1.530
C7-C8,1.531
C8-C9,1.529
C9-C10,1.525
C10-C11,1.527
C11-C12,1.538
C12-C13,1.540
C13-C14,1.518
C14-C15,1.518
C15-N16,1.460
N16-C17,1.459
C17-C18,1.525
C18-C19,1.529
C8-C20,1.535
N5:C1,1.373
C19-C10,1.552
C20-C3,1.497
C19-C14,1.536

angle,value (degrees)
C2-C1-N5,107.9
C1-C2-C3,107.3
C2-C3-C4,107.3
C2-C3-C20,130.3
C4-C3-C20,122.4
C3-C4-N5,108.0
C3-C4-C6,126.1
N5-C4-C6,125.9
C4-N5-C1,109.6
C4-C6-C7,108.2
C6-C7-C8,112.2
C7-C8-C9,110.4
C7-C8-C20,110.3
C9-C8-C20,111.7

**c1cc2c([nH]1)CC[C@@H](/N=N/[C@@H]1CCCCCCS1)CC2**

bond,length (Å)
C1:C2,1.373
C2:C3,1.424
C3:C4,1.376
C4:N5,1.372
C4-C6,1.491
C6-C7,1.528
C7-C8,1.526
C8-N9,1.472
N9=N10,1.239
N10-C11,1.471
C11-C12,1.521
C12-C13,1.531
C13-C14,1.526
C14-C15,1.531
C15-C16,1.534
C16-C17,1.537
C17-S18,1.814
C8-C19,1.528
C19-C20,1.528
N5:C1,1.370
S18-C11,1.808
C20-C3,1.497

angle,value (degrees)
C2-C1-N5,107.4
C1-C2-C3,107.7
C2-C3-C4,107.1
C2-C3-C20,127.1
C4-C3-C20,125.8
C3-C4-N5,107.6
C3-C4-C6,130.2
N5-C4-C6,122.3
C4-N5-C1,110.2
C4-C6-C7,113.5
C6-C7-C8,114.4
C7-C8-N9,106.3
C7-C8-C19,116.0
N9-C8-C19,106.0